**Conformers (calculated, isolated molecules, atoms numbered as in the SMILES, hydrogens last, machine-learned potential, ±0.1 kcal/mol)**

C1CN[C@@H]2CC[C@H]3CNCC[C@@H]3S[C@H]2C1:

conformer,shape,energy above the lowest (kcal/mol)
1,differs in other angles,0.00
2,differs in other angles,0.01
3,differs in other angles,0.58
4,differs in other angles,5.57
5,differs in other angles,5.97

C=C/C=C\C(=O)C(C)C:

conformer,shape,energy above the lowest (kcal/mol)
1,C1-C2-C3-C4 180°; C3-C4-C5-O6 4°; C4-C5-C7-C8 -163°,0.00
2,C1-C2-C3-C4 -180°; C3-C4-C5-O6 -1°; C4-C5-C7-C8 62°,1.02
3,C1-C2-C3-C4 179°; C3-C4-C5-O6 -176°; C4-C5-C7-C8 74°,2.74

O=C(N[C@@H]1NC[C@@H]2CCN(CCO)[C@@H]21)c1ccccc1:

conformer,shape,energy above the lowest (kcal/mol)
1,O1-C2-N3-C4 7°; C2-N3-C4-N5 -66°; C9-N10-C11-C12 -162°; N10-C11-C12-O13 67°; C11-C12-O13-H35 -169°; hydrogen bond N3-H···N10 2.13 Å,0.00
2,O1-C2-N3-C4 -5°; C2-N3-C4-N5 -73°; C9-N10-C11-C12 -150°; N10-C11-C12-O13 52°; C11-C12-O13-H35 -22°; hydrogen bond N3-H···O13 2.24 Å; hydrogen bond O13-H···N10 2.16 Å,1.20
3,O1-C2-N3-C4 3°; C2-N3-C4-N5 -68°; C9-N10-C11-C12 -70°; N10-C11-C12-O13 -180°; C11-C12-O13-H35 68°; hydrogen bond N3-H···N10 2.10 Å,2.36
4,O1-C2-N3-C4 -10°; C2-N3-C4-N5 -78°; C9-N10-C11-C12 -74°; N10-C11-C12-O13 72°; C11-C12-O13-H35 176°,3.05
5,O1-C2-N3-C4 7°; C2-N3-C4-N5 -127°; C9-N10-C11-C12 -73°; N10-C11-C12-O13 -179°; C11-C12-O13-H35 -65°,3.92

O=C(N[C@@H]1NC[C@H]2CCN(CCO)[C@H]21)c1ccccc1:

conformer,shape,energy above the lowest (kcal/mol)
1,O1-C2-N3-C4 -8°; C2-N3-C4-N5 -174°; C9-N10-C11-C12 157°; N10-C11-C12-O13 -51°; C11-C12-O13-H35 32°; hydrogen bond O13-H···N10 2.19 Å,0.00
2,O1-C2-N3-C4 -9°; C2-N3-C4-N5 -129°; C9-N10-C11-C12 -176°; N10-C11-C12-O13 -63°; C11-C12-O13-H35 134°; hydrogen bond O13-H···O1 1.93 Å,1.57
3,O1-C2-N3-C4 -6°; C2-N3-C4-N5 -174°; C9-N10-C11-C12 -67°; N10-C11-C12-O13 -122°; C11-C12-O13-H35 53°; hydrogen bond O13-H···O1 1.90 Å,1.72
4,O1-C2-N3-C4 -7°; C2-N3-C4-N5 -168°; C9-N10-C11-C12 74°; N10-C11-C12-O13 179°; C11-C12-O13-H35 -58°,1.96
5,O1-C2-N3-C4 -4°; C2-N3-C4-N5 -179°; C9-N10-C11-C12 -165°; N10-C11-C12-O13 -87°; C11-C12-O13-H35 89°; hydrogen bond O13-H···O1 1.82 Å,2.72